Geometry, computed (gas phase, Å, at the energy minimum):

**O=C(CNS(=O)(=O)c1nsc(F)n1)[C@H]1CCN[C@@H]2CCC[C@H]2C1, C13H19FN4O3S2**

42
C13H19FN4O3S2
O 0.3669 2.2304 1.4989
C 0.1498 1.9526 0.3388
C -0.7849 2.8091 -0.5024
N -1.5074 3.8128 0.2551
S -2.9704 3.4336 0.8598
O -3.4809 4.6004 1.4822
O -3.6703 2.7152 -0.1456
C -2.5996 2.2722 2.1622
N -2.6917 0.9874 1.9312
S -2.1509 0.2130 3.2875
C -1.8353 1.7145 4.0601
F -1.3506 1.7846 5.2721
N -2.1243 2.7488 3.3497
C 0.7572 0.7617 -0.3586
C 2.1306 0.4155 0.2220
C 3.0910 -0.2457 -0.7655
N 2.4289 -1.1701 -1.6804
C 1.5038 -2.1089 -1.0659
C 1.3799 -3.4090 -1.8530
C 0.0273 -4.0090 -1.4220
C -0.7514 -2.8460 -0.7617
C 0.0630 -1.5933 -1.0824
C -0.2380 -0.4063 -0.1870
H -1.5042 2.1840 -1.0304
H -0.1796 3.3048 -1.2651
H -0.9489 4.3126 0.9372
H 0.8411 0.9919 -1.4255
H 1.9812 -0.2277 1.0900
H 2.6096 1.3165 0.6060
H 3.8831 -0.7311 -0.1797
H 3.5684 0.5231 -1.3756
H 3.1290 -1.6717 -2.2090
H 1.7890 -2.3483 -0.0283
H 2.2193 -4.0830 -1.6847
H 1.3638 -3.1539 -2.9152
H 0.1689 -4.8269 -0.7178
H -0.5091 -4.4161 -2.2769
H -1.7801 -2.7725 -1.1110
H -0.7893 -2.9835 0.3215
H -0.1216 -1.2985 -2.1215
H -0.2015 -0.7136 0.8634
H -1.2617 -0.0697 -0.3727

Rotational constants (GHz): 0.362, 0.133, 0.124

**CCO/C=C/C(C)(C)C, C8H16O**

25
C8H16O
C 0.8523 0.5529 -4.0546
C 0.7742 0.2309 -2.5836
O -0.4432 0.7653 -2.0910
C -0.6960 0.5710 -0.7712
C 0.0684 -0.0645 0.1202
C -0.2769 -0.2452 1.5779
C -1.6116 0.3908 1.9506
C -0.3356 -1.7449 1.8836
C 0.8325 0.3874 2.4234
H 1.7758 0.1576 -4.4748
H 0.0116 0.1119 -4.5859
H 0.8336 1.6295 -4.2095
H 1.6123 0.6728 -2.0368
H 0.7919 -0.8494 -2.4128
H -1.6443 1.0155 -0.5081
H 1.0139 -0.4967 -0.1857
H -1.8141 0.2240 3.0089
H -1.6020 1.4671 1.7766
H -2.4326 -0.0449 1.3802
H 0.6094 -2.2287 1.6330
H -0.5306 -1.9120 2.9444
H -1.1258 -2.2251 1.3066
H 0.6369 0.2377 3.4866
H 0.9006 1.4582 2.2313
H 1.7994 -0.0611 2.1908

Rotational constants (GHz): 3.505, 0.677, 0.652

**CCC(=O)C[C@H](O)c1ccc(OC)cc1, C12H16O3**

31
C12H16O3
C 0.4751 -3.4845 -4.1891
C 0.9300 -2.5613 -3.0747
C -0.1954 -2.0934 -2.1842
O -1.3247 -2.5293 -2.3012
C 0.1511 -1.0484 -1.1476
C -0.9683 -0.7981 -0.1382
O -2.1316 -0.3347 -0.7946
C -0.5416 0.2236 0.8823
C -0.9451 1.5469 0.7900
C -0.5142 2.4985 1.7160
C 0.3381 2.1191 2.7470
O 0.8182 2.9630 3.7012
C 0.3847 4.3068 3.6384
C 0.7499 0.7888 2.8507
C 0.3093 -0.1429 1.9281
H 0.0024 -4.3761 -3.7840
H 1.3213 -3.7871 -4.8024
H -0.2546 -2.9894 -4.8261
H 1.4314 -1.6725 -3.4665
H 1.6672 -3.0492 -2.4304
H 0.3761 -0.1137 -1.6702
H 1.0712 -1.3453 -0.6379
H -1.1829 -1.7414 0.3776
H -2.3757 -1.0391 -1.4059
H -1.6161 1.8382 -0.0045
H -0.8547 3.5178 1.6197
H -0.6990 4.3765 3.7472
H 0.6844 4.7763 2.7001
H 0.8658 4.8161 4.4667
H 1.4037 0.5098 3.6645
H 0.6241 -1.1749 2.0282

Rotational constants (GHz): 1.878, 0.214, 0.206

**CP(C)c1nnc(CNc2cc(S(N)(=O)=O)ccn2)o1, C10H14N5O3PS**

34
C10H14N5O3PS
C -4.3891 3.5617 1.9609
P -4.8209 1.7881 2.1743
C -4.7206 1.6267 3.9928
C -3.1895 1.0811 1.7891
N -2.3722 0.4391 2.5558
N -1.3031 0.0336 1.7397
C -1.5741 0.4697 0.5604
C -0.7731 0.2996 -0.6768
N 0.4876 -0.2972 -0.3204
C 1.3253 -0.7635 -1.2910
C 2.4638 -1.5179 -0.9365
C 3.2842 -1.9381 -1.9541
S 4.7239 -2.8857 -1.5662
N 5.9249 -1.7706 -1.6143
O 4.5937 -3.3284 -0.2163
O 4.9449 -3.7869 -2.6493
C 2.9904 -1.6340 -3.2860
C 1.8507 -0.8908 -3.5154
N 1.0248 -0.4554 -2.5517
O -2.7453 1.1390 0.4938
H -4.1767 3.7584 0.9117
H -3.5327 3.8515 2.5681
H -5.2538 4.1590 2.2474
H -3.7937 2.0354 4.3901
H -5.5720 2.1542 4.4214
H -4.7906 0.5766 4.2669
H -1.3277 -0.3190 -1.3883
H -0.6279 1.2680 -1.1578
H 0.5565 -0.6793 0.6081
H 2.6800 -1.7673 0.0922
H 6.3272 -1.6084 -0.7033
H 6.6064 -1.9872 -2.3261
H 3.6125 -1.9846 -4.0940
H 1.5661 -0.6276 -4.5254

Rotational constants (GHz): 1.001, 0.081, 0.077